Computed bond dissociation enthalpy by substituent (isolated molecules, 298.15 K, machine-learned potential, ±2 kJ/mol)

substituent: molecule, product, bond dissociation enthalpy (kJ/mol)
- 2-furyl: FC(COc1ccccc1)c1ccco1, F[CH]c1ccco1 + [CH2]Oc1ccccc1, 318.2
- phenyl: FC(COc1ccccc1)c1ccccc1, F[CH]c1ccccc1 + [CH2]Oc1ccccc1, 321.8
- cyclobutyl: FC(COc1ccccc1)C1CCC1, F[CH]C1CCC1 + [CH2]Oc1ccccc1, 368.1
- H: FCCOc1ccccc1, [CH2]F + [CH2]Oc1ccccc1, 371.9
- amino: NC(F)COc1ccccc1, N[CH]F + [CH2]Oc1ccccc1, 372.0
- carboxymethyl: O=C(O)CC(F)COc1ccccc1, O=C(O)C[CH]F + [CH2]Oc1ccccc1, 374.4

- carbamoyl: NC(=O)CC(CO)OC(F)(F)F, NC(=O)C[C](CO)OC(F)(F)F + [H], 408.6
- bromo: OCC(CBr)OC(F)(F)F, OC[C](CBr)OC(F)(F)F + [H], 408.7
- H: CC(CO)OC(F)(F)F, C[C](CO)OC(F)(F)F + [H], 415.5
- trifluoromethyl: OCC(CC(F)(F)F)OC(F)(F)F, OC[C](CC(F)(F)F)OC(F)(F)F + [H], 416.9
- aminomethyl: NCCC(CO)OC(F)(F)F, NCC[C](CO)OC(F)(F)F + [H], 417.5
- 4-cyanophenyl: N#Cc1ccc(CC(CO)OC(F)(F)F)cc1, N#Cc1ccc(C[C](CO)OC(F)(F)F)cc1 + [H], 422.3
- vinyl: C=CCC(CO)OC(F)(F)F, C=CC[C](CO)OC(F)(F)F + [H], 422.4